Geometry (calculated, gas phase, Å, at the energy minimum)

20
C9H10O
C 0.57 -0.19 0.55
C -0.52 0.23 -0.23
C 0.97 0.58 1.73
H 1.39 -2.98 -1.23
H 2.41 1.17 3.15
C -0.92 -0.49 -1.35
H -1.75 -0.17 -1.95
H -1.94 2.06 -1.59
C 0.86 -2.08 -0.96
H -3.04 1.08 -0.59
C -2.24 1.82 -0.57
H 3.01 0.01 1.84
O -1.14 1.37 0.19
H 2.06 -1.71 0.78
H 0.21 1.21 2.17
C 2.20 0.58 2.27
H -0.53 -2.20 -2.59
C 1.24 -1.36 0.17
C -0.22 -1.64 -1.71
H -2.60 2.72 -0.08

Structure: C=Cc1ccccc1OC

39
C13H18F3N3OS
H 3.88 -1.09 -2.02
F -0.98 3.36 1.85
H 1.15 2.71 0.58
H 3.71 -1.03 1.66
O -2.16 -0.96 -0.95
F -0.80 4.02 -0.20
C 0.82 1.76 0.15
N -5.48 -1.30 -0.67
H -6.41 -1.16 -1.02
C -1.20 -0.97 0.12
H 1.17 -1.43 1.25
C 3.68 -0.52 0.69
H 2.17 -1.34 -2.34
H 1.15 1.78 -0.89
C -3.42 -1.21 -0.58
H 0.16 -0.27 -1.37
H -1.36 -1.84 0.75
H -5.76 -2.34 1.17
C -1.30 3.05 0.58
H 3.45 1.40 1.73
H 2.79 -2.32 -0.16
H 3.34 1.49 -0.02
H 1.22 0.69 1.94
H -1.12 1.52 -0.82
C -5.09 -1.90 0.46
C 3.08 0.87 0.85
C -0.72 1.71 0.17
H 0.23 -1.98 -1.05
H 2.74 0.24 -1.83
C 1.33 -0.80 0.37
S -1.44 0.43 1.24
C 0.16 -1.01 -0.57
C 2.87 -0.83 -1.68
N -4.41 -0.84 -1.37
H 4.70 -0.51 0.29
N -3.77 -1.87 0.55
C 1.56 0.65 0.90
F -2.62 3.09 0.48
C 2.69 -1.24 -0.23

Structure: C[C@H]1CC[C@H]2C[C@H](C(F)(F)F)S[C@@H](Oc3nc[nH]n3)C[C@H]21

39
C13H18F3N3OS
C -1.16 1.31 -0.88
H -1.63 2.56 0.81
H 2.83 0.22 -0.43
H 1.20 0.78 -2.10
H -2.33 2.12 -2.54
F -0.23 2.90 2.97
H -3.30 1.82 -1.10
C -1.40 1.51 0.61
H -1.71 -2.55 -1.89
F -1.58 1.27 3.38
H -3.22 -0.59 -1.48
C 1.77 0.10 -0.18
C 2.46 -1.29 1.57
C 0.94 -0.05 -1.44
H 1.27 -0.97 -1.92
C -0.36 1.57 2.89
H 5.18 -1.18 3.11
H -0.19 -0.02 1.56
C -0.57 -0.07 -1.24
H -0.46 2.08 -1.21
H -3.36 0.01 -3.13
H -1.85 -2.29 -3.63
C -1.33 -0.52 -2.49
H -0.91 0.00 -3.36
N 2.07 -1.94 2.65
H -2.28 0.93 0.92
N 3.21 -1.95 3.38
C -1.28 -2.02 -2.74
N 3.75 -0.88 1.56
H -0.26 -2.38 -2.88
H 3.23 -2.38 4.28
S 1.42 1.56 0.85
O 1.60 -1.11 0.56
F 0.53 1.03 3.72
H -0.81 -0.79 -0.45
C -0.22 1.06 1.47
C 4.19 -1.31 2.72
C -2.73 0.03 -2.24
C -2.47 1.43 -1.70

Structure: C[C@H]1CC[C@H]2C[C@H](C(F)(F)F)S[C@@H](Oc3nc[nH]n3)C[C@@H]21

39
C13H18F3N3OS
H 1.01 0.99 1.19
H 3.50 1.56 1.44
H 4.00 -2.06 1.18
F -2.70 1.22 -2.80
C 2.62 -0.40 1.23
O -2.13 -1.36 0.44
H 3.78 0.65 -1.41
H 4.63 0.37 0.81
H 0.15 -1.53 -0.22
C 1.70 0.52 -0.79
H -0.72 -0.08 -1.82
C -3.39 -1.24 0.86
C -1.46 1.69 -2.67
S -1.57 1.24 -0.00
F -1.55 3.01 -2.45
C 3.06 -1.77 0.71
H 0.76 2.46 -0.99
N -4.35 -2.07 0.37
C 0.16 -0.91 0.68
H 1.14 1.65 -2.51
H 1.73 -0.39 -1.40
C 3.59 0.70 0.77
C 3.13 1.08 -0.65
H 3.21 -1.76 -0.37
H -1.44 -0.07 1.89
H -6.41 -2.07 0.92
H 2.55 -0.44 2.32
H -5.71 -0.11 2.44
C -0.68 0.99 -1.57
N -5.12 -0.65 1.84
N -3.80 -0.35 1.75
C 0.76 1.49 -1.50
H 0.29 -1.60 1.52
H 3.14 2.16 -0.79
C -5.42 -1.66 1.02
F -0.85 1.53 -3.85
C -1.24 -0.32 0.85
C 1.30 0.10 0.63
H 2.32 -2.54 0.94

Structure: C[C@H]1CC[C@@H]2C[C@H](C(F)(F)F)S[C@@H](Oc3nc[nH]n3)C[C@H]21

19
C6H12Si
H 1.86 -2.63 0.91
H 1.07 0.32 0.93
H -2.48 -0.23 0.39
C 1.91 -0.56 -0.91
C -2.45 0.83 0.56
C -1.21 1.56 0.08
C -1.43 1.34 1.55
H 1.77 -0.41 -1.98
H -0.33 0.74 -1.74
C -0.17 0.81 -0.67
H 2.93 -0.26 -0.66
H 0.41 -2.87 -0.98
H 2.78 -3.17 -1.24
Si 1.74 -2.40 -0.54
H -1.39 2.56 -0.27
H -3.40 1.34 0.49
H -0.82 0.60 2.05
C 0.91 0.24 -0.13
H -1.69 2.20 2.15

Structure: [SiH3]C/C=C/C1CC1

19
C6H12Si
H -1.38 0.09 -2.17
H -1.70 3.53 0.79
Si -1.78 2.11 0.40
H 0.48 1.89 -0.53
H 1.09 0.21 0.74
C -0.67 0.27 -1.37
H 2.10 -2.42 -0.54
C 2.04 -1.74 0.30
C -0.52 1.70 -0.93
H -0.67 2.37 -1.77
H 0.20 -2.73 1.07
C 0.90 -1.93 1.26
H 1.08 -1.71 2.31
C -0.07 -0.79 -0.82
H -3.15 1.83 -0.10
C 0.89 -0.76 0.30
H 2.98 -1.40 0.69
H -1.53 1.26 1.59
H -0.29 -1.77 -1.22

Structure: [SiH3]C/C=C\C1CC1